## Calculated tautomeric equilibria (gas phase, 298.15 K, ±2 kJ/mol)

tautomer A: tautomer B | ΔH (A to B) (kJ/mol) | ΔG (A to B) (kJ/mol) | B at equilibrium (%)
- C=C(O)OC1=CC2=CC=CC(C(=C)O)C2=N1: CC(=O)Oc1cc2cccc(C(C)=O)c2[nH]1 | -307 | -310 | >99
- CC(=O)OC1=Cc2cccc(=C(C)O)c2=N1: CC(=O)Oc1cc2cccc(C(C)=O)c2[nH]1 | -77 | -77 | >99
- C=C(O)C1C=CC=C2C=C(OC(C)=O)N=C21: CC(=O)Oc1cc2cccc(C(C)=O)c2[nH]1 | -200 | -201 | >99
- C=C(O)OC1=CC2=CC=CC(C(C)=O)C2=N1: CC(=O)Oc1cc2cccc(C(C)=O)c2[nH]1 | -255 | -256 | >99
- NC(C(O)=NCF)c1ccccc1: NC(C(=O)NCF)c1ccccc1 | -58 | -59 | >99
- NC(=C(O)NCF)c1ccccc1: NC(C(=O)NCF)c1ccccc1 | -72 | -73 | >99
- N=C(c1ccccc1)C(O)NCF: NC(C(=O)NCF)c1ccccc1 | -78 | -80 | >99
- CC(O)=NNc1csnn1: CC(=O)NNc1csnn1 | -23 | -26 | >99
- C=C(O)NNc1csnn1: CC(=O)NNc1csnn1 | -98 | -102 | >99
- C=CC1=C(O)OC(CC)C1: C=CC1CC(CC)OC1=O | -74 | -72 | >99